A relaxed molecule, computed positions (Å). Atoms in the order of the SMILES, hydrogens last

COCC[C@@H](CO)Cc1ccccc1:

Positions:
C1 -2.696 -2.327 2.208
O2 -1.691 -1.338 2.222
C3 -1.628 -0.631 0.992
C4 -0.540 0.420 1.078
C5 0.897 -0.087 0.920
C6 1.238 -1.240 1.861
O7 0.935 -0.971 3.213
C8 1.222 -0.513 -0.519
C9 1.043 0.591 -1.524
C10 -0.027 0.585 -2.417
C11 -0.214 1.628 -3.319
C12 0.673 2.697 -3.339
C13 1.748 2.713 -2.455
C14 1.929 1.669 -1.558
H15 -3.680 -1.880 2.043
H16 -2.683 -2.820 3.176
H17 -2.509 -3.066 1.424
H18 -2.598 -0.157 0.805
H19 -1.446 -1.341 0.175
H20 -0.728 1.171 0.310
H21 -0.644 0.923 2.041
H22 1.553 0.751 1.177
H23 2.310 -1.434 1.811
H24 0.725 -2.149 1.526
H25 -0.021 -1.061 3.288
H26 2.256 -0.867 -0.545
H27 0.597 -1.363 -0.802
H28 -0.720 -0.248 -2.408
H29 -1.050 1.603 -4.004
H30 0.531 3.508 -4.039
H31 2.445 3.539 -2.468
H32 2.769 1.689 -0.874

C5 [C@@H]: H22, C6, C8 clockwise seen from C4